One bond to hydrogen stretched or pressed, calculated positions (Å) and forces (eV/Å, ±0.009). Atoms in the order of the SMILES, hydrogens last

molecule                     bond    relaxed length (Å)  length (Å)  force on H, away from its neighbour (eV/Å)  energy above the relaxed shape (eV)
C/N=C(\CC(N)=O)c1ccc(Cl)cc1  C1–H16  1.09                1.21        -2.56                                       0.16

# C/N=C(\CC(N)=O)c1ccc(Cl)cc1

atom  x (Å)  y (Å)  z (Å)  Fx (eV/Å)  Fy (eV/Å)  Fz (eV/Å)
C1    1.35   2.63   -1.16  -1.97      0.52       -0.96
N2    1.17   1.58   -0.16  -0.03      0.12       -0.12
C3    0.56   0.50   -0.48  -0.01      -0.05      0.01
C4    -0.05  0.22   -1.83  0.00       0.02       0.02
C5    -1.56  0.42   -1.88  0.02       0.01       0.02
N6    -2.04  1.43   -1.10  0.01       0.01       0.02
O7    -2.27  -0.24  -2.61  -0.02      -0.02      -0.03
C8    0.41   -0.54  0.57   -0.02      -0.02      -0.04
C9    -0.43  -1.64  0.39   0.04       0.02       0.04
C10   -0.58  -2.60  1.38   -0.01      -0.01      0.00
C11   0.13   -2.45  2.57   -0.01      0.00       -0.02
Cl12  -0.04  -3.64  3.81   0.00       0.00       0.00
C13   0.97   -1.37  2.78   -0.01      -0.01      0.00
C14   1.10   -0.42  1.78   0.00       0.00       0.02
H15   2.07   2.32   -1.92  -0.09      0.00       -0.05
H16   0.32   2.93   -1.71  2.20       -0.61      1.15
H17   1.75   3.51   -0.67  -0.10      0.02       -0.04
H18   0.38   0.87   -2.59  0.00       0.00       0.00
H19   0.13   -0.80  -2.14  0.00       -0.02      0.00
H20   -3.04  1.54   -1.05  0.00       0.00       0.00
H21   -1.48  1.82   -0.36  -0.01      0.00       -0.02
H22   -0.99  -1.77  -0.53  -0.01      0.00       -0.02
H23   -1.23  -3.45  1.24   0.01       0.00       0.00
H24   1.51   -1.27  3.71   0.01       0.00       0.00
H25   1.75   0.44   1.92   0.02       0.01       0.00